Acidities, computed (isolated molecules, 298.15 K, machine-learned potential, ±0.6 kcal/mol):

Oc1ccccc1C1CC1:

ion formed: atom | deprotonation enthalpy (kcal/mol)
- [O-]c1ccccc1C1CC1: O | 349.5

CC(=O)ON=CC=CCc1ccccc1:

- [CH2-]C(=O)ON=CC=CCc1ccccc1: C | 366.0

NNC1CCNCC1:

- NNC1CC[N-]CC1: N | 386.5
- N[N-]C1CCNCC1: N | 389.8
- [NH-]NC1CCNCC1: N | 391.9

Clc1cc2cccc(Cc3ccccc3)c2[nH]1:

- Clc1cc2cccc(Cc3ccccc3)c2[n-]1: N | 337.2